Calculated bonds broken and formed (isolated molecules, 298.15 K, bond dissociation enthalpies in kJ/mol, ±2 kJ/mol)

COC(=O)CCCC#N + BrBr -> COC(=O)CBr + N#CCCBr; broken C-C in COC(=O)CCCC#N 369.6, Br-Br in BrBr 192.5; formed C-Br in COC(=O)CBr 262.8, C-Br in N#CCCBr 293.6; ΔH 562.1 - 556.4 = 5.7 kJ/mol

NC(C=O)C(=O)NCC(=O)O + [H][H] -> NCC(=O)O + NC(C=O)C=O; broken N-C in NC(C=O)C(=O)NCC(=O)O 424.5, H-H in [H][H] 435.4; formed N-H in NCC(=O)O 422.0, C-H in NC(C=O)C=O 376.2; ΔH 859.9 - 798.2 = 61.7 kJ/mol

N#CCCCCC(=O)O + ClCl -> Cl + N#CCC(Cl)CCC(=O)O; broken H-C in N#CCCCCC(=O)O 419.1, Cl-Cl in ClCl 242.0; formed H-Cl in Cl 431.1, C-Cl in N#CCC(Cl)CCC(=O)O 358.1; ΔH 661.1 - 789.2 = -128.1 kJ/mol

CS(=O)(=O)C=CCC(F)(F)F + N -> CS(=O)(=O)C=CN + CC(F)(F)F; broken C-C in CS(=O)(=O)C=CCC(F)(F)F 431.9, N-H in N 448.6; formed C-N in CS(=O)(=O)C=CN 456.6, C-H in CC(F)(F)F 444.0; ΔH 880.5 - 900.6 = -20.1 kJ/mol

CC(=O)NC1CCCC2CCC21 + N -> CC(=O)NN + C1CCC2CCC2C1; broken N-C in CC(=O)NC1CCCC2CCC21 396.1, N-H in N 448.6; formed N-N in CC(=O)NN 321.1, C-H in C1CCC2CCC2C1 404.5; ΔH 844.7 - 725.6 = 119.1 kJ/mol